**Geometry, computed (gas phase, Å, at the energy minimum)**

26
C10H16
C -0.076 -0.751 -0.974
H 1.127 1.665 -0.317
H 2.097 -1.125 -1.004
H 1.591 -0.099 3.480
C -1.246 0.740 -2.666
C -0.005 0.556 -1.802
C 0.340 -1.080 1.995
H -0.289 -1.548 -1.698
H -1.856 -0.865 2.013
H -2.129 0.922 -2.053
H -2.192 -0.603 -0.336
H 0.312 -2.011 2.573
C -0.998 -0.889 1.349
H -0.614 1.932 -0.249
H -1.128 1.596 -3.330
C 1.247 -1.046 -0.335
H 0.855 0.443 -2.469
C 1.434 -1.191 0.977
H -0.142 0.108 3.751
C 0.229 1.778 -0.924
C 0.632 0.054 2.985
C -1.184 -0.738 0.037
H 2.431 -1.388 1.355
H 0.663 1.009 2.461
H -1.437 -0.141 -3.281
H 0.339 2.673 -1.537
SMILES: CC(C)[C@@H]1C=C[C@H](C)C=C1

26
C10H16
H -0.398 3.024 1.801
H 0.801 -2.873 0.468
H 1.325 1.610 -1.224
H 1.079 3.696 1.108
C 0.311 -1.931 0.246
H -1.791 -0.428 -2.063
H -1.538 1.409 -0.560
H -2.271 -2.835 -0.162
C 0.452 -0.906 1.087
H -1.118 -3.970 -0.874
C -1.579 -2.990 -0.990
C -1.156 -0.542 -1.191
H -0.228 3.185 0.051
C 0.920 1.550 0.899
H -2.150 -2.989 -1.919
C -0.518 -1.885 -1.002
H 1.063 -1.029 1.975
C -0.165 0.445 0.886
H 2.319 0.449 -0.347
H 0.139 -2.078 -1.859
H 2.660 2.178 -0.219
H 1.500 1.392 1.813
C 0.304 2.942 0.971
C 1.864 1.437 -0.291
H -0.811 0.655 1.748
C -1.014 0.483 -0.350
SMILES: CC(C)[C@@H]1C=C[C@@H](C)C=C1

22
C10H9F2N
F 2.320 2.097 2.780
H 2.665 -0.665 1.058
H -0.890 -2.492 0.417
C -2.682 -0.721 -2.767
C -1.266 -0.732 -0.828
C -2.131 -1.404 -1.689
H -2.376 -2.445 -1.524
H 0.385 0.214 2.968
N -2.432 0.560 -3.041
H -0.324 1.179 -0.482
C 0.836 -0.238 2.092
C -1.597 1.196 -2.211
C 2.729 1.344 1.723
C -0.996 0.608 -1.109
H -1.399 2.234 -2.444
H 2.849 -0.464 2.803
H 3.804 1.478 1.614
C 2.324 -0.096 1.921
H -3.357 -1.230 -3.443
C 0.078 -0.849 1.222
F 2.132 1.858 0.617
C -0.675 -1.434 0.320
SMILES: FC(F)CC=C=Cc1ccncc1